Isomers (calculated, gas phase, 298.15 K)

**C6H9FO2 (±0.19 kcal/mol)**

| isomer | ΔH relative to the lowest isomer listed (kcal/mol) |
| --- | --- |
| CC(=O)/C=C(\O)CCF | 0.0 |
| CC(=O)/C=C(/O)CCF | 8.6 |

**C9H16N2O2 (±0.6 kcal/mol)**

| isomer | ΔH relative to the lowest isomer listed (kcal/mol) |
| --- | --- |
| CCN1CC[C@@H](NC(C)=O)CC1=O | 0.0 |
| CC(=O)[C@@H]1CCN(N(C)C)C(=O)C1 | 42.2 |

**C11H11NO2 (±0.2 kcal/mol)**

| isomer | ΔH relative to the lowest isomer listed (kcal/mol) |
| --- | --- |
| O=C1N[C@@H](c2ccccc2)[C@@H]1[C@H]1CO1 | 0.0 |
| O=C1N[C@@H](c2ccccc2)[C@H]1[C@@H]1CO1 | 0.8 |
| O=C1N[C@@H](c2ccccc2)[C@@H]1[C@@H]1CO1 | 1.3 |
| O=C1N[C@@H](c2ccccc2)[C@H]1[C@H]1CO1 | 1.5 |

**C9H16N2 (±0.2 kcal/mol)**

| isomer | ΔH relative to the lowest isomer listed (kcal/mol) |
| --- | --- |
| C1CN[C@@H]2CN[C@H]3CC[C@]32C1 | 0.0 |
| C1CN[C@@H]2CN[C@@H]3CC[C@@]32C1 | 2.6 |
| C1CN[C@@H]2CN[C@@H]3CC[C@]32C1 | 28.0 |
| C1CN[C@@H]2CN[C@H]3CC[C@@]32C1 | 57.7 |

**C11H9FO2 (±0.2 kcal/mol)**

| isomer | ΔH relative to the lowest isomer listed (kcal/mol) |
| --- | --- |
| O=C/C=C/C(=O)Cc1ccc(F)cc1 | 0.0 |
| O=C/C=C\C(=O)Cc1ccc(F)cc1 | 2.8 |

**C10H11NO (±0.5 kcal/mol)**

| isomer | ΔH relative to the lowest isomer listed (kcal/mol) |
| --- | --- |
| Cc1ccc(C2=NCCO2)cc1 | 0.0 |
| c1ccc(CC2=NCCO2)cc1 | 4.2 |
| Nc1ccc([C@@H]2CCC2=O)cc1 | 11.0 |
| N#CCCOCc1ccccc1 | 12.9 |
| Nc1ccc([C@@H]2C=COC2)cc1 | 14.0 |
| N#CCOCCc1ccccc1 | 16.2 |
| CC#C[C@@H]1CC[C@H](CC#N)C1=O | 36.8 |
| CC#CCOCc1ccncc1 | 51.3 |